**Isomers, calculated (isolated molecules, 298.15 K)**

**C13H16O2 (±3 kJ/mol)**

| isomer | ΔH relative to the lowest isomer listed (kJ/mol) |
| --- | --- |
| C=C/C=C(\C(=O)c1ccco1)C(C)(C)C | 185 |
| CC(=O)O[C@H](c1ccccc1)C1CCC1 | 60 |
| CC(C)(C)c1cccc(C(=O)CC=O)c1 | 38 |
| O=C(O)C[C@H](c1ccccc1)C1CCC1 | 32 |
| CC(C)C(=O)CC(=O)Cc1ccccc1 | 23 |
| CC(C)(C)C(=O)CC(=O)c1ccccc1 | 17 |
| CC(C)C(=O)CCC(=O)c1ccccc1 | 9 |
| CCC(=O)CCC(=O)c1ccc(C)cc1 | 0 |

**C15H22N2O2 (±1.2 kJ/mol)**

| isomer | ΔH relative to the lowest isomer listed (kJ/mol) |
| --- | --- |
| CC[C@]12CCCC[C@]1([C@@H](O)c1ccncn1)OCC2 | 46 |
| CC[C@]12CCCC[C@]1([C@H](O)c1ccncn1)OCC2 | 40 |
| CC[C@]12CCCC[C@@]1([C@H](O)c1ccncn1)OCC2 | 7 |
| CC[C@]12CCCC[C@@]1([C@@H](O)c1ccncn1)OCC2 | 0 |

**C14H21N3O2S3 (±1.3 kJ/mol)**

| isomer | ΔH relative to the lowest isomer listed (kJ/mol) |
| --- | --- |
| O=S(=O)(N[C@H]1CCc2scnc21)[C@@H]1SCN[C@H]2CCCC[C@@H]21 | 48 |
| O=S(=O)(N[C@H]1CCc2scnc21)[C@H]1SCN[C@H]2CCCC[C@@H]12 | 12 |
| O=S(=O)(N[C@H]1CCc2scnc21)[C@@H]1SCN[C@H]2CCCC[C@H]21 | 11 |
| O=S(=O)(N[C@H]1CCc2scnc21)[C@H]1SCN[C@@H]2CCCC[C@@H]21 | 0 |

**C7H11NO (±0.8 kJ/mol)**

| isomer | ΔH relative to the lowest isomer listed (kJ/mol) |
| --- | --- |
| CC(=O)C/N=C\C1CC1 | 12 |
| CC(=O)C/N=C/C1CC1 | 0 |